Geometry and vibrations of C#C[C@H]1CC[C@@H](S(C)(=O)=O)[C@@H](O)C1, C9H14O3S (computed, gas phase, Å, at the energy minimum):

Frequencies (harmonic, cm-1): 55, 65, 130, 163, 165, 197, 209, 235, 261, 275, 313, 322, 381, 386, 407, 418, 479, 485, 535, 570, 640, 654, 662, 688, 731, 791, 826, 877, 879, 939, 949, 979, 985, 990, 1026, 1072, 1090, 1112, 1123, 1161, 1196, 1222, 1240, 1265, 1305, 1330, 1334, 1353, 1354, 1362, 1368, 1375, 1392, 1406, 1450, 1456, 1473, 1479, 1495, 1506, 2162, 3024, 3038, 3045, 3049, 3058, 3065, 3095, 3100, 3103, 3112, 3166, 3194, 3456, 3772
Zero-point energy: 140.1 kcal/mol
Entropy at 298.15 K (vibrations below 60 cm^-1 counted as 60): 468.3 J/(mol K)
Rotational constants (GHz): 1.386, 0.482, 0.462

27
C9H14O3S
C -0.71 2.63 2.07
C -0.61 1.43 2.11
C -0.49 -0.03 2.13
C -1.54 -0.67 1.20
C -1.21 -0.42 -0.27
C 0.18 -0.95 -0.57
S 0.57 -0.99 -2.32
C 0.41 0.66 -2.92
O -0.46 -1.78 -2.95
O 1.94 -1.38 -2.44
C 1.26 -0.29 0.28
O 1.43 1.08 -0.05
C 0.93 -0.50 1.75
H -0.79 3.69 2.06
H -0.70 -0.35 3.15
H -2.53 -0.29 1.44
H -1.55 -1.75 1.38
H -1.25 0.66 -0.48
H -1.94 -0.91 -0.91
H 0.20 -2.03 -0.36
H 1.10 1.30 -2.38
H 0.66 0.59 -3.98
H -0.62 0.98 -2.80
H 2.22 -0.77 0.06
H 0.83 1.61 0.48
H 1.00 -1.56 1.97
H 1.67 0.02 2.36